## Bonds broken and formed, computed (isolated molecules, 298.15 K, bond dissociation enthalpies in kcal/mol, machine-learned potential, ±0.5 kcal/mol)

O=[N+]([O-])CC#CC[N+](=O)[O-] + chloromethane, CCl -> CC#CC[N+](=O)[O-] + O=[N+]([O-])CCl: ΔH 0.5 kcal/mol
  broken: C-C in O=[N+]([O-])CC#CC[N+](=O)[O-] 122.1, C-Cl in chloromethane, CCl 83.6
  formed: C-C in CC#CC[N+](=O)[O-] 128.0, C-Cl in O=[N+]([O-])CCl 77.2

OCC#CCF + hydrogen peroxide, OO -> OCF + OC#CCO: ΔH -51.6 kcal/mol
  broken: C-C in OCC#CCF 123.3, O-O in hydrogen peroxide, OO 50.1
  formed: C-O in OCF 103.1, C-O in OC#CCO 121.9

OCCC#CCC(F)(F)F + bromine, BrBr -> FC(F)(F)CC#CCBr + OCBr: ΔH -2.4 kcal/mol
  broken: C-C in OCCC#CCC(F)(F)F 77.1, Br-Br in bromine, BrBr 46.0
  formed: C-Br in FC(F)(F)CC#CCBr 56.8, C-Br in OCBr 68.7

OCCC#CCC1CC1 + hydrogen peroxide, OO -> OC#CCC1CC1 + ethylene glycol, OCCO: ΔH -40.1 kcal/mol
  broken: C-C in OCCC#CCC1CC1 126.1, O-O in hydrogen peroxide, OO 50.1
  formed: C-O in OC#CCC1CC1 120.6, C-O in ethylene glycol, OCCO 95.7